Bond strengths, calculated (gas phase, 298.15 K, from a machine-learned potential, ±2 kJ/mol):

CC(=O)CC(N)C(=O)NCC(N)=O:

bond: radicals formed, bond dissociation enthalpy (kJ/mol)
- N-H: CC(=O)CC(N)C(=O)NCC([NH])=O + hydrogen atom ([H]), 475
- N-H: CC(=O)CC(N)C(=O)[N]CC(N)=O + hydrogen atom ([H]), 466
- N-H: CC(=O)CC([NH])C(=O)NCC(N)=O + hydrogen atom ([H]), 423
- C-N: CC(=O)CC(N)C(=O)NC[C]=O + amino radical ([NH2]), 423
- C-N: CC(=O)CC(N)[C]=O + [NH]CC(N)=O, 416
- C-N: CC(=O)CC(N)C([NH])=O + [CH2]C(N)=O, 409
- C-H: [CH2]C(=O)CC(N)C(=O)NCC(N)=O + hydrogen atom ([H]), 405
- C-H: CC(=O)[CH]C(N)C(=O)NCC(N)=O + hydrogen atom ([H]), 398
- C-H: CC(=O)CC(N)C(=O)N[CH]C(N)=O + hydrogen atom ([H]), 364
- C-C: acetyl radical (C[C]=O) + [CH2]C(N)C(=O)NCC(N)=O, 362
- C-C: methyl radical ([CH3]) + NC(=O)CNC(=O)C(N)C[C]=O, 362
- C-N: CC(=O)C[CH]C(=O)NCC(N)=O + amino radical ([NH2]), 357
- C-C: CC(=O)C[CH]N + NC(=O)CN[C]=O, 357
- C-H: CC(=O)C[C](N)C(=O)NCC(N)=O + hydrogen atom ([H]), 355
- C-C: [CH2]NC(=O)C(N)CC(C)=O + N[C]=O, 344
- C-C: [CH2]C(C)=O + N[CH]C(=O)NCC(N)=O, 311

C#Cc1cccc(NC(=O)CNC(C)=O)c1:

- C-C: [C]#C + CC(=O)NCC(=O)Nc1c[c]ccc1, 584
- C-H: [C]#Cc1cccc(NC(=O)CNC(C)=O)c1 + hydrogen atom ([H]), 546
- C-H: C#Cc1[c]c(NC(=O)CNC(C)=O)ccc1 + hydrogen atom ([H]), 480
- C-H: C#Cc1[c]ccc(NC(=O)CNC(C)=O)c1 + hydrogen atom ([H]), 479
- C-H: C#Cc1cc[c]c(NC(=O)CNC(C)=O)c1 + hydrogen atom ([H]), 475
- C-N: C#Cc1c[c]ccc1 + CC(=O)NCC([NH])=O, 473
- C-H: C#Cc1c[c]cc(NC(=O)CNC(C)=O)c1 + hydrogen atom ([H]), 472
- N-H: C#Cc1cccc(NC(=O)C[N]C(C)=O)c1 + hydrogen atom ([H]), 455
- N-H: C#Cc1cccc([N]C(=O)CNC(C)=O)c1 + hydrogen atom ([H]), 424
- C-H: C#Cc1cccc(NC(=O)CNC([CH2])=O)c1 + hydrogen atom ([H]), 412
- C-N: C#Cc1cccc(NC(=O)C[NH])c1 + acetyl radical (C[C]=O), 403
- C-N: C#Cc1cccc(NC([CH2])=O)c1 + CC([NH])=O, 396
- C-C: C#Cc1cccc(NC(=O)CN[C]=O)c1 + methyl radical ([CH3]), 383
- C-N: C#Cc1cccc([NH])c1 + CC(=O)NC[C]=O, 369
- C-H: C#Cc1cccc(NC(=O)[CH]NC(C)=O)c1 + hydrogen atom ([H]), 358
- C-C: C#Cc1cccc(N[C]=O)c1 + [CH2]NC(C)=O, 352

SCN=CCC1CC1:

- C-H: SCN=CCC1[CH]C1 + hydrogen atom ([H]), 456
- C-H: SCN=CC[C]1CC1 + hydrogen atom ([H]), 446
- C-H: SCN=[C]CC1CC1 + hydrogen atom ([H]), 410
- C-C: [CH]=NCS + [CH2]C1CC1, 369
- S-H: [S]CN=CCC1CC1 + hydrogen atom ([H]), 366
- C-C: [CH2]C=NCS + [CH]1CC1, 364
- C-H: SCN=C[CH]C1CC1 + hydrogen atom ([H]), 353
- C-H: S[CH]N=CCC1CC1 + hydrogen atom ([H]), 345
- C-N: [CH2]S + [N]=CCC1CC1, 285
- C-S: sulfanyl radical ([SH]) + [CH2]N=CCC1CC1, 263

N#CCOC(=O)NCO:

- C-C: [C]#N + [CH2]OC(=O)NCO, 478
- N-H: N#CCOC(=O)[N]CO + hydrogen atom ([H]), 462
- O-H: N#CCOC(=O)NC[O] + hydrogen atom ([H]), 450
- C-N: N#CCO[C]=O + [NH]CO, 439
- C-O: N#CC[O] + O=[C]NCO, 423
- C-N: N#CCOC([NH])=O + [CH2]O, 416
- C-H: N#CCOC(=O)N[CH]O + hydrogen atom ([H]), 398
- C-O: [CH2]NC(=O)OCC#N + hydroxyl radical ([OH]), 391
- C-H: N#C[CH]OC(=O)NCO + hydrogen atom ([H]), 378
- C-O: [CH2]C#N + [O]C(=O)NCO, 325

CCOc1cnncn1:

- C-H: CCOc1cnn[c]n1 + hydrogen atom ([H]), 459
- C-H: CCOc1[c]nncn1 + hydrogen atom ([H]), 455
- C-O: CC[O] + [c]1cnncn1, 441
- C-H: [CH2]COc1cnncn1 + hydrogen atom ([H]), 432
- C-H: C[CH]Oc1cnncn1 + hydrogen atom ([H]), 410
- C-C: methyl radical ([CH3]) + [CH2]Oc1cnncn1, 380
- C-O: ethyl radical ([CH2]C) + [O]c1cnncn1, 327

CC(=O)NC1CCCCC1S:

- N-H: CC(=O)[N]C1CCCCC1S + hydrogen atom ([H]), 447
- C-H: CC(=O)NC1[CH]CCCC1S + hydrogen atom ([H]), 421
- C-H: CC(=O)NC1C[CH]CCC1S + hydrogen atom ([H]), 416
- C-H: CC(=O)NC1CC[CH]CC1S + hydrogen atom ([H]), 412
- C-H: [CH2]C(=O)NC1CCCCC1S + hydrogen atom ([H]), 412
- C-H: CC(=O)NC1CCC[CH]C1S + hydrogen atom ([H]), 409
- C-N: acetyl radical (C[C]=O) + [NH]C1CCCCC1S, 404
- C-N: CC([NH])=O + SC1[CH]CCCC1, 404
- C-H: CC(=O)N[C]1CCCCC1S + hydrogen atom ([H]), 394
- C-H: CC(=O)NC1CCCC[C]1S + hydrogen atom ([H]), 393
- C-C: methyl radical ([CH3]) + O=[C]NC1CCCCC1S, 370
- S-H: CC(=O)NC1CCCCC1[S] + hydrogen atom ([H]), 363
- C-S: CC(=O)NC1[CH]CCCC1 + sulfanyl radical ([SH]), 316